Effects of one substituent (calculated, isolated molecules, 298.15 K, ±0.02 eV):

Bond dissociation enthalpy

| substituent | molecule | product | bond dissociation enthalpy (eV) |
| --- | --- | --- | --- |
| bromo | O=C(OCBr)c1cccc(O)c1 | O=[C]OCBr + Oc1c[c]ccc1 | 4.652 |
| cyclopropyl | O=C(OCC1CC1)c1cccc(O)c1 | O=[C]OCC1CC1 + Oc1c[c]ccc1 | 4.659 |
| phenyl | O=C(OCc1ccccc1)c1cccc(O)c1 | O=[C]OCc1ccccc1 + Oc1c[c]ccc1 | 4.665 |
| vinyl | C=CCOC(=O)c1cccc(O)c1 | C=CCO[C]=O + Oc1c[c]ccc1 | 4.673 |
| H | COC(=O)c1cccc(O)c1 | CO[C]=O + Oc1c[c]ccc1 | 4.681 |
| carbamoyl | NC(=O)COC(=O)c1cccc(O)c1 | NC(=O)CO[C]=O + Oc1c[c]ccc1 | 4.693 |
| hydroxy | O=C(OCO)c1cccc(O)c1 | O=[C]OCO + Oc1c[c]ccc1 | 4.719 |
| cyano | N#CCOC(=O)c1cccc(O)c1 | N#CCO[C]=O + Oc1c[c]ccc1 | 4.770 |

Exchange of chlorine for hydroxyl with O

| substituent | molecule | product | reaction enthalpy (eV) |
| --- | --- | --- | --- |
| acetamido | CC(=O)NCC(Cl)c1ccc(F)cc1 | CC(=O)NCC(O)c1ccc(F)cc1 + Cl | 0.130 |
| hydroxy | OCC(Cl)c1ccc(F)cc1 | OCC(O)c1ccc(F)cc1 + Cl | 0.172 |
| 2-furyl | Fc1ccc(C(Cl)Cc2ccco2)cc1 | OC(Cc1ccco1)c1ccc(F)cc1 + Cl | 0.174 |
| 2-oxopropyl | CC(=O)CCC(Cl)c1ccc(F)cc1 | CC(=O)CCC(O)c1ccc(F)cc1 + Cl | 0.177 |
| H | CC(Cl)c1ccc(F)cc1 | CC(O)c1ccc(F)cc1 + Cl | 0.181 |
| methyl | CCC(Cl)c1ccc(F)cc1 | CCC(O)c1ccc(F)cc1 + Cl | 0.195 |

Proton affinity

| substituent | molecule | product | proton affinity (eV) |
| --- | --- | --- | --- |
| chloro | OCCl | [OH2+]CCl | 7.365 |
| difluoromethyl | OCC(F)F | [OH2+]CC(F)F | 7.562 |
| H | CO | C[OH2+] | 7.801 |
| 4-nitrophenyl | O=[N+]([O-])c1ccc(CO)cc1 | O=[N+]([O-])c1ccc(C[OH2+])cc1 | 7.859 |
| 2-furyl | OCc1ccco1 | [OH2+]Cc1ccco1 | 8.228 |
| dihydroxyboryl | OCB(O)O | OB(O)C[OH2+] | 8.259 |
| trimethylsilyl | C[Si](C)(C)CO | C[Si](C)(C)C[OH2+] | 8.345 |
| 4-methylphenyl | Cc1ccc(CO)cc1 | Cc1ccc(C[OH2+])cc1 | 8.394 |